## Computed enthalpies of isomers (gas phase, 298.15 K)

### C8H3F3N4O3 (±0.8 kcal/mol)

isomer: ΔH relative to the lowest isomer listed (kcal/mol)
- COC(=O)c1nc(C#N)nc(C(=O)C(F)(F)F)n1: 0.0
- O=[N+]([O-])c1cc2ncc(OC(F)(F)F)cc2nn1: 59.7

### C6H9BrN4O (±0.2 kcal/mol)

- CN(C)c1cn(/C=N/O)c(Br)n1: 0.0
- CN(C)c1cn(/C=N\O)c(Br)n1: 1.1

### C8H11NO2S2 (±0.2 kcal/mol)

- C=C[C@H](CC#N)S/C=C/S(C)(=O)=O: 0.0
- C=C[C@H](CC#N)S/C=C\S(C)(=O)=O: 2.3

### C8H14O (±0.19 kcal/mol)

- C1CC[C@H]2OCC[C@H]2C1: 0.0
- C1CC[C@H]2OCC[C@@H]2C1: 1.5

### C15H15N (±0.7 kcal/mol)

- c1ccc2c(c1)CC[C@H]2Cc1ccncc1: 0.0
- c1ccc(Cc2cccc(C3CC3)n2)cc1: 18.8
- c1ccc(Cc2ccnc(C3CC3)c2)cc1: 20.4
- c1ccc(Cc2ccc(C3CC3)nc2)cc1: 21.0
- c1ccc(Cc2cccnc2C2CC2)cc1: 21.2
- c1ccc(Cc2cc(C3CC3)ccn2)cc1: 21.4
- c1ccc(Cc2ncccc2C2CC2)cc1: 22.3
- c1ccc(Cc2ccc(C3CC3)cn2)cc1: 22.6
- c1ccc(Cc2cnccc2C2CC2)cc1: 23.4
- c1ccc(Cc2ccncc2C2CC2)cc1: 23.6
- C(=C\C1CCC1)/c1cc2ccccc2cn1: 26.3
- C#Cc1c(C(C)(C)C)ccc2ccncc12: 36.9

### C9H18BF2N2O3P (±0.3 kcal/mol)

- C[C@H]1N[C@](F)(B(O)OC(N)=O)[C@H](C)[C@@H]1[P@@](C)CF: 0.0
- C[C@H]1N[C@](F)(B(O)OC(N)=O)[C@@H](C)[C@@H]1[P@@](C)CF: 0.2
- C[C@H]1N[C@](F)(B(O)OC(N)=O)[C@H](C)[C@H]1[P@@](C)CF: 3.3
- C[C@H]1N[C@@](F)(B(O)OC(N)=O)[C@H](C)[C@@H]1[P@@](C)CF: 4.3

### C9H13ClO2S (±0.2 kcal/mol)

- C#C[C@H]1C[C@H](S(C)(=O)=O)CC[C@H]1Cl: 0.0
- C#C[C@H]1C[C@@H](S(C)(=O)=O)CC[C@H]1Cl: 0.5
- C#C[C@H]1C[C@@H](S(C)(=O)=O)CC[C@@H]1Cl: 0.6
- C#C[C@H]1C[C@H](S(C)(=O)=O)CC[C@@H]1Cl: 1.7

### C2H5ClS2 (±0.2 kcal/mol)

- CSSCCl: 0.0
- SCSCCl: 4.9